Calculated positions (Å) and forces (kcal/mol/Å, ±0.2), one bond to hydrogen stretched or pressed. Atoms in the order of the SMILES, hydrogens last

molecule,bond,relaxed length (Å),length (Å),"force on H, away from its neighbour (kcal/mol/Å)",energy above the relaxed shape (kcal/mol)
CP(C)C(=O)C(=O)Br,C3–H13,1.090,1.199,-61.9,3.8

CP(C)C(=O)C(=O)Br

atom x y z Fx Fy Fz
C1 -0.730 0.171 -1.462 -0.2 -0.1 -0.3
P2 -0.009 1.023 -0.002 -1.1 1.1 -0.2
C3 -1.365 0.862 1.214 -41.3 34.2 -16.4
C4 1.051 -0.338 0.669 -0.6 0.1 -0.3
O5 0.997 -0.758 1.796 0.1 0.0 0.3
C6 2.147 -0.844 -0.304 0.6 0.4 -0.8
O7 2.381 -0.331 -1.347 -0.2 -0.4 0.9
Br8 3.105 -2.390 0.342 -0.2 0.1 -0.1
H9 -1.546 0.793 -1.828 0.0 0.0 0.2
H10 -1.125 -0.815 -1.217 -0.1 0.0 0.0
H11 0.014 0.088 -2.248 0.2 -0.1 -0.1
H12 -1.735 -0.159 1.283 -1.9 0.9 -0.5
H13 -2.257 1.592 0.882 46.0 -37.7 17.3
H14 -1.009 1.175 2.192 -1.5 1.6 -0.1